**Computed geometry (isolated molecules, Å, at the energy minimum)**

34
C8H14N4O6S2
O -0.56 1.42 -3.82
H 1.13 3.32 -1.65
H -1.51 -1.32 3.12
H -1.23 3.12 0.57
S -0.18 1.77 -2.50
O 1.54 3.20 2.72
O 0.24 -0.58 -1.49
C 0.28 -0.03 1.49
H 1.46 3.02 -3.29
O 2.15 0.56 -1.99
H -2.31 -0.93 1.60
C -1.56 -1.57 2.07
H 1.41 -2.18 -1.38
H 0.43 -3.43 1.94
H -1.88 -2.61 1.97
H -1.58 -2.41 -0.82
N 1.07 -1.49 -0.70
O -1.14 1.96 -1.46
C 0.15 -2.16 0.17
H -0.61 4.56 1.44
H -0.77 -4.79 -1.20
C -0.21 -1.38 1.43
O 1.53 3.12 0.25
S 0.90 2.82 1.50
C 0.79 -2.53 1.47
H 1.83 -2.29 1.60
C -0.73 3.48 1.47
H -0.48 -3.59 -2.26
C 0.96 0.45 -1.93
N -0.88 -2.99 -0.37
N -0.31 -3.90 -1.32
H -1.25 3.18 2.37
C 0.59 1.14 1.53
N 0.75 3.08 -2.56

Structure: C[C@@]1(C#CS(C)(=O)=O)C[C@]1(NN)NOC(=O)S(N)(=O)=O

18
C3H10N2O2S
S -0.94 -0.09 0.39
H -0.24 -2.95 -0.39
O -0.94 -1.30 1.16
H -1.00 2.86 0.44
N 0.43 -2.74 -1.12
H 0.55 2.39 -0.26
H -0.48 -0.13 -1.76
H 0.88 0.71 1.59
H -0.03 -2.83 -2.01
H 1.69 -1.22 -1.73
C -0.10 1.13 1.36
C 0.98 -1.43 -0.93
O -2.15 0.48 -0.10
H 1.52 -1.41 0.01
C -0.01 2.47 0.67
H 0.50 3.19 1.31
H -0.68 1.17 2.28
N 0.04 -0.29 -0.91

Structure: CCS(=O)(=O)NCN

11
C4H4FNO
F -1.01 0.38 1.95
H -0.99 -2.01 -1.12
C 0.85 1.33 0.76
C 0.75 0.09 -1.04
O 1.44 1.10 -0.44
N -1.28 -1.28 -0.49
C -0.19 0.48 0.91
H 1.09 -0.20 -2.02
C -0.28 -0.33 -0.25
H -1.64 -1.67 0.36
H 1.27 2.10 1.38

Structure: Nc1cocc1F

37
C10H20ClNO4Si
H 1.09 2.41 -0.46
H -1.41 -3.48 -1.81
H -1.31 1.12 -0.87
H 1.83 -1.30 0.17
C 0.85 1.45 -0.94
Cl 2.16 -1.58 -2.11
O 0.13 3.95 2.67
H -0.36 -0.81 -1.84
H -3.42 -2.27 0.78
C -0.40 0.74 -0.41
C 1.44 -0.75 -0.68
Si -1.04 -2.04 0.17
H 1.62 1.32 1.74
C 1.83 2.18 -2.93
H -1.21 2.76 0.72
C -2.81 -1.48 0.32
H 1.58 2.32 -3.97
C -0.09 -0.70 -0.79
H 2.70 1.53 -2.84
O 1.90 0.57 -0.57
H 2.06 3.15 -2.47
H -0.24 -1.41 2.43
C 0.32 2.85 2.19
O -0.47 0.83 1.01
H -3.24 -1.26 -0.65
N 1.50 2.19 2.23
C -0.28 -2.33 1.85
C -0.82 2.11 1.51
H 0.73 -2.74 1.78
H -2.89 -0.59 0.95
H -0.88 -3.05 2.41
H 0.11 -3.89 -1.02
O 0.70 1.60 -2.31
H 2.29 2.66 2.63
C -0.93 -3.60 -0.84
H -1.61 1.98 2.26
H -1.42 -4.43 -0.33

Structure: CO[C@@H]1O[C@H](Cl)[C@@H]([Si](C)(C)C)[C@H]1OCC(N)=O

24
C11H8N2O3
N 3.05 0.17 -3.30
H -1.06 1.17 -1.52
H 0.64 1.27 -3.33
O -3.28 1.99 2.55
H 1.62 -1.18 0.85
C 2.35 -0.59 -1.07
C -2.57 1.06 2.24
H -2.09 -2.12 3.27
C 0.17 -0.00 -0.21
H 3.31 -1.07 -0.97
C 2.05 0.11 -2.23
C 1.40 -0.65 -0.07
C -1.90 -1.26 2.65
H -0.43 -2.14 1.42
O 2.75 0.77 -4.32
H -3.32 -0.17 3.68
O 4.12 -0.39 -3.11
C -1.59 1.05 1.18
C 0.83 0.75 -2.41
H -1.47 1.98 0.64
C -0.99 -1.25 1.65
N -2.64 -0.15 2.93
C -0.10 0.69 -1.39
C -0.83 -0.04 0.88

Structure: O=c1cc(-c2ccc([N+](=O)[O-])cc2)cc[nH]1